Effects of one substituent (calculated, gas phase, 298.15 K, from a machine-learned potential, ±2 kJ/mol)

**Bond dissociation enthalpy**

substituent: molecule; product; bond dissociation enthalpy (kJ/mol)
vinyl: C#CCC(O)C=C; C#CC[C](O)C=C + [H]; 339.8
2-furyl: C#CCC(O)c1ccco1; C#CC[C](O)c1ccco1 + [H]; 346.3
4-chlorophenyl: C#CCC(O)c1ccc(Cl)cc1; C#CC[C](O)c1ccc(Cl)cc1 + [H]; 350.5
silyl: C#CCC(O)[SiH3]; C#CC[C](O)[SiH3] + [H]; 373.2
trimethylsilyl: C#CCC(O)[Si](C)(C)C; C#CC[C](O)[Si](C)(C)C + [H]; 375.2
mercapto: C#CCC(O)S; C#CC[C](O)S + [H]; 388.5
acetamido: C#CCC(O)NC(C)=O; C#CC[C](O)NC(C)=O + [H]; 390.5
aminomethyl: C#CCC(O)CN; C#CC[C](O)CN + [H]; 392.9
methyl: C#CCC(C)O; C#CC[C](C)O + [H]; 396.2
hydroxy: C#CCC(O)O; C#CC[C](O)O + [H]; 399.8
propargyl: C#CCC(O)CC#C; C#CC[C](O)CC#C + [H]; 400.5
chloro: C#CCC(O)Cl; C#CC[C](O)Cl + [H]; 404.4

4-nitrophenyl: CC#CCSSCc1ccc([N+](=O)[O-])cc1; CC#CCS[S] + [CH2]c1ccc([N+](=O)[O-])cc1; 201.7
4-chlorophenyl: CC#CCSSCc1ccc(Cl)cc1; CC#CCS[S] + [CH2]c1ccc(Cl)cc1; 203.7
silyl: CC#CCSSC[SiH3]; CC#CCS[S] + [CH2][SiH3]; 238.5
bromo: CC#CCSSCBr; CC#CCS[S] + [CH2]Br; 240.4
nitro: CC#CCSSC[N+](=O)[O-]; CC#CCS[S] + [CH2][N+](=O)[O-]; 241.4
H: CC#CCSSC; CC#CCS[S] + [CH3]; 246.8
methyl: CC#CCSSCC; CC#CCS[S] + [CH2]C; 248.4
chloromethyl: CC#CCSSCCCl; CC#CCS[S] + [CH2]CCl; 250.5
isopropyl: CC#CCSSCC(C)C; CC#CCS[S] + [CH2]C(C)C; 252.8
benzyl: CC#CCSSCCc1ccccc1; CC#CCS[S] + [CH2]Cc1ccccc1; 258.3
methylsulfonyl: CC#CCSSCS(C)(=O)=O; CC#CCS[S] + [CH2]S(C)(=O)=O; 258.7

**Oxime formation with NO**

substituent: molecule; product; reaction enthalpy (kJ/mol)
bromo: CC(=O)CBr; CC(CBr)=NO + O; -53.4
peroxycarboxy: CC(=O)CC(=O)OO; CC(CC(=O)OO)=NO + O; -50.2
dimethylamino: CC(=O)CN(C)C; CC(CN(C)C)=NO + O; -49.9
methylsulfinyl: CC(=O)CS(C)=O; CC(CS(C)=O)=NO + O; -48.9
4-pyridyl: CC(=O)Cc1ccncc1; CC(Cc1ccncc1)=NO + O; -48.8
carboxy: CC(=O)CC(=O)O; CC(CC(=O)O)=NO + O; -48.6
phosphono: CC(=O)CP(=O)(O)O; CC(CP(=O)(O)O)=NO + O; -48.4
dimethoxyphosphoryloxy: COP(=O)(OC)OCC(C)=O; COP(=O)(OC)OCC(C)=NO + O; -48.4
2-thienyl: CC(=O)Cc1cccs1; CC(Cc1cccs1)=NO + O; -48.4
4-fluorophenyl: CC(=O)Cc1ccc(F)cc1; CC(Cc1ccc(F)cc1)=NO + O; -48.2
4-methoxyphenyl: COc1ccc(CC(C)=O)cc1; COc1ccc(CC(C)=NO)cc1 + O; -47.5
phenoxy: CC(=O)COc1ccccc1; CC(COc1ccccc1)=NO + O; -47.2
dimethylphosphoryl: CC(=O)CP(C)(C)=O; CC(CP(C)(C)=O)=NO + O; -47.0
acetyl: CC(=O)CC(C)=O; CC(=O)CC(C)=NO + O; -46.8
tert-butyl: CC(=O)CC(C)(C)C; CC(CC(C)(C)C)=NO + O; -45.1
sulfooxy: CC(=O)COS(=O)(=O)O; CC(COS(=O)(=O)O)=NO + O; -44.9
cyanomethyl: CC(=O)CCC#N; CC(CCC#N)=NO + O; -44.8
methylperoxy: COOCC(C)=O; COOCC(C)=NO + O; -44.5
amino: CC(=O)CN; CC(CN)=NO + O; -42.3
phosphonooxy: CC(=O)COP(=O)(O)O; CC(COP(=O)(O)O)=NO + O; -30.2